Reaction energies (computed, gas phase, 298.15 K, ±0.4 to 1.2 kcal/mol)

reaction: ΔH (kcal/mol) | Gibbs energy of reaction (kcal/mol)
NC(C(=O)NCC=O)C(Cl)c1ccccc1 + hydrogen chloride, Cl -> NC(Cc1ccccc1)C(=O)NCC=O + chlorine, ClCl: 29.9 | 28.8
CC(=O)Nc1nccc(Cl)c1NS(=O)(=O)c1n[nH]cc1[N+](=O)[O-] + hydrogen chloride, Cl -> CC(=O)Nc1ncccc1NS(=O)(=O)c1n[nH]cc1[N+](=O)[O-] + chlorine, ClCl: 26.3 | 25.0
COc1ccc(OCCl)[nH]1 + hydrogen chloride, Cl -> COc1ccc(OC)[nH]1 + chlorine, ClCl: 29.9 | 29.7
CCC(O)(S)C(c1nc(Cl)nc(C(N)=O)c1F)S(N)(=O)=O + hydrogen chloride, Cl -> CCC(O)(S)C(c1ncnc(C(N)=O)c1F)S(N)(=O)=O + chlorine, ClCl: 26.7 | 26.3
C#CC(Cl)CC(C)P(=O)(O)O + hydrogen chloride, Cl -> C#CCCC(C)P(=O)(O)O + chlorine, ClCl: 27.1 | 26.7
C=C(C)CN + hydrogen chloride, Cl -> CC(CN)CCl: -13.5 | -2.8